# Conformers, computed (isolated molecules, atoms numbered as in the SMILES, hydrogens last, machine-learned potential, ±0.4 kJ/mol)

## CC(C)COC(=N)Cc1ccc(C#N)cc1

conformer: shape | energy above the lowest (kJ/mol)
1: C1-C2-C4-O5 -175°; C2-C4-O5-C6 -179°; C4-O5-C6-N7 0°; O5-C6-C8-C9 -179°; C6-C8-C9-C10 89° | 0.0
2: C1-C2-C4-O5 -176°; C2-C4-O5-C6 83°; C4-O5-C6-N7 0°; O5-C6-C8-C9 180°; C6-C8-C9-C10 -92° | 1.1
3: C1-C2-C4-O5 58°; C2-C4-O5-C6 81°; C4-O5-C6-N7 7°; O5-C6-C8-C9 66°; C6-C8-C9-C10 70° | 1.5
4: C1-C2-C4-O5 62°; C2-C4-O5-C6 -180°; C4-O5-C6-N7 2°; O5-C6-C8-C9 65°; C6-C8-C9-C10 75° | 3.5

## CCC(=N)OCC#N

1: C1-C2-C3-N4 111°; C2-C3-O5-C6 175°; C3-O5-C6-C7 -76° | 0.0
2: C1-C2-C3-N4 -116°; C2-C3-O5-C6 -179°; C3-O5-C6-C7 180° | 0.1
3: C1-C2-C3-N4 109°; C2-C3-O5-C6 -180°; C3-O5-C6-C7 -72° | 16.6
4: C1-C2-C3-N4 -112°; C2-C3-O5-C6 -174°; C3-O5-C6-C7 -73° | 17.0
5: C1-C2-C3-N4 113°; C2-C3-O5-C6 179°; C3-O5-C6-C7 -180° | 18.9

16
CCC(=N)OCC#N conformer 1, 0.0 kJ/mol
C 0.21 2.04 0.67
C 1.24 1.02 0.17
C 0.57 -0.22 -0.36
N 0.49 -0.65 -1.54
O -0.02 -0.91 0.66
C -0.77 -2.04 0.26
C -2.06 -1.65 -0.34
N -3.09 -1.35 -0.76
H -0.46 2.33 -0.14
H -0.39 1.61 1.47
H 0.72 2.92 1.04
H 1.90 0.73 0.98
H 1.85 1.44 -0.63
H 0.99 -0.03 -2.18
H -0.22 -2.64 -0.46
H -0.96 -2.61 1.16

16
CCC(=N)OCC#N conformer 2, 0.1 kJ/mol
C -1.73 -1.30 -0.50
C -0.37 -1.06 -1.16
C 0.29 0.19 -0.67
N 0.60 1.24 -1.30
O 0.55 0.10 0.66
C 1.16 1.26 1.22
C 1.36 0.99 2.64
N 1.53 0.82 3.77
H -1.62 -1.40 0.57
H -2.40 -0.47 -0.71
H -2.18 -2.21 -0.89
H -0.47 -0.99 -2.24
H 0.30 -1.90 -0.94
H 0.34 1.15 -2.28
H 2.11 1.46 0.74
H 0.52 2.13 1.08

16
CCC(=N)OCC#N conformer 3, 16.6 kJ/mol
C -0.48 1.45 1.66
C 0.83 1.12 0.96
C 0.61 0.27 -0.25
N 0.76 0.71 -1.43
O 0.22 -0.99 0.13
C -0.03 -1.92 -0.89
C -1.27 -1.64 -1.63
N -2.24 -1.42 -2.21
H -0.98 0.55 2.01
H -0.30 2.09 2.52
H -1.15 1.98 0.98
H 1.50 0.59 1.64
H 1.33 2.03 0.63
H 0.53 0.05 -2.16
H -0.13 -2.89 -0.40
H 0.80 -1.98 -1.59

16
CCC(=N)OCC#N conformer 4, 17.0 kJ/mol
C -2.26 -0.61 0.44
C -1.50 0.12 -0.66
C -0.12 0.50 -0.24
N 0.23 1.70 -0.07
O 0.64 -0.63 -0.06
C 1.94 -0.46 0.45
C 2.87 0.12 -0.53
N 3.61 0.57 -1.29
H -1.76 -1.53 0.71
H -2.34 0.02 1.33
H -3.27 -0.85 0.11
H -2.01 1.04 -0.94
H -1.43 -0.51 -1.55
H 1.21 1.82 0.20
H 2.28 -1.46 0.72
H 1.93 0.16 1.35

## CCC(=N)OCC(C)(C)C

1: C1-C2-C3-N4 1°; C2-C3-O5-C6 -179°; C3-O5-C6-C7 180°; O5-C6-C7-C8 61° | 0.0
2: C1-C2-C3-N4 116°; C2-C3-O5-C6 178°; C3-O5-C6-C7 -179°; O5-C6-C7-C8 -62° | 2.0
3: C1-C2-C3-N4 111°; C2-C3-O5-C6 177°; C3-O5-C6-C7 -108°; O5-C6-C7-C8 61° | 5.9
4: C1-C2-C3-N4 114°; C2-C3-O5-C6 178°; C3-O5-C6-C7 108°; O5-C6-C7-C8 178° | 7.0